Calculated conformers (isolated molecules, atoms numbered as in the SMILES, hydrogens last, from a machine-learned potential, ±0.004 eV)

**CC(=O)N[C@@H]1CNCCO1**

| conformer | shape | ΔE (eV) |
| --- | --- | --- |
| 1 | C1-C2-N4-C5 16°; C2-N4-C5-C6 -166°; N4 on C5 equatorial | 0.000 |
| 2 | C1-C2-N4-C5 -176°; C2-N4-C5-C6 -82°; N4 on C5 equatorial | 0.007 |
| 3 | C1-C2-N4-C5 -167°; C2-N4-C5-C6 -75°; N4 on C5 axial | 0.073 |
| 4 | C1-C2-N4-C5 13°; C2-N4-C5-C6 -170°; N4 on C5 axial | 0.075 |
| 5 | C1-C2-N4-C5 166°; C2-N4-C5-C6 55°; N4 on C5 equatorial | 0.137 |

**C=C(C)CC(=O)C[C@@H](O)c1ccc(F)cc1**

| conformer | shape | ΔE (eV) |
| --- | --- | --- |
| 1 | C1-C2-C4-C5 109°; C2-C4-C5-O6 96°; C4-C5-C7-C8 164°; C5-C7-C8-O9 63°; C7-C8-O9-H27 -60°; hydrogen bond O9-H···O6 2.04 Å | 0.000 |
| 2 | C1-C2-C4-C5 115°; C2-C4-C5-O6 107°; C4-C5-C7-C8 147°; C5-C7-C8-O9 175°; C7-C8-O9-H27 176° | 0.023 |
| 3 | C1-C2-C4-C5 111°; C2-C4-C5-O6 -4°; C4-C5-C7-C8 -117°; C5-C7-C8-O9 -66°; C7-C8-O9-H27 36°; hydrogen bond O9-H···O6 1.98 Å | 0.035 |